Calculated positions (Å), relaxed molecules. Atoms in the order of the SMILES, hydrogens last

**C=C[C@H](CF)S/C=C/NC(C)=O**

{"atoms": ["C", "C", "C", "C", "F", "S", "C", "C", "N", "C", "C", "O", "H", "H", "H", "H", "H", "H", "H", "H", "H", "H", "H", "H"],
 "positions": [[-0.549, 2.367, -0.202], [-1.671, 1.72, 0.11], [-2.34, 0.747, -0.796], [-3.839, 0.951, -0.881], [-4.105, 2.211, -1.392], [-2.109, -0.969, -0.172], [-0.41, -1.191, -0.524], [0.51, -1.104, 0.445], [1.863, -1.325, 0.241], [2.792, -1.211, 1.253], [4.204, -1.546, 0.845], [2.481, -0.894, 2.38], [-0.076, 3.042, 0.497], [-0.081, 2.238, -1.168], [-2.127, 1.853, 1.085], [-1.912, 0.794, -1.798], [-4.293, 0.215, -1.543], [-4.297, 0.887, 0.106], [-0.132, -1.427, -1.545], [0.256, -0.857, 1.465], [2.18, -1.581, -0.678], [4.343, -2.624, 0.903], [4.425, -1.224, -0.17], [4.887, -1.071, 1.541]]}

Bonds of each atom but hydrogen, with their lengths:
C1: C2 1.332, H13 1.081, H14 1.081
C2: C1 1.332, C3 1.488, H15 1.085
C3: C2 1.488, C4 1.515, S6 1.840, H16 1.091
C4: C3 1.515, F5 1.385, H17 1.089, H18 1.090
F5: C4 1.385
S6: C3 1.840, C7 1.749
C7: S6 1.749, C8 1.339, H19 1.084
C8: C7 1.339, N9 1.386, H20 1.080
N9: C8 1.386, C10 1.378, H21 1.005
C10: N9 1.378, C11 1.507, O12 1.211
C11: C10 1.507, H22 1.088, H23 1.088, H24 1.085
O12: C10 1.211

Double bonds: C1=C2, C7=C8, C10=O12

C3 [C@H]: H16, C4, S6 anticlockwise seen from C2
C7=C8 E: S6 and N9 on opposite sides

**CC#CC1=C[C@H]2CC[C@@H]1C2**

{"atoms": ["C", "C", "C", "C", "C", "C", "C", "C", "C", "C", "H", "H", "H", "H", "H", "H", "H", "H", "H", "H", "H", "H"],
 "positions": [[-0.579, 2.014, -3.789], [-0.216, 1.314, -2.561], [0.097, 0.739, -1.544], [0.417, 0.02, -0.363], [1.421, 0.238, 0.509], [1.206, -0.685, 1.685], [-0.038, -0.135, 2.441], [-1.192, -0.391, 1.434], [-0.466, -1.061, 0.238], [0.586, -1.899, 0.976], [-1.648, 2.218, -3.812], [-0.051, 2.962, -3.864], [-0.33, 1.415, -4.662], [2.16, 1.023, 0.451], [2.072, -0.864, 2.315], [-0.193, -0.69, 3.366], [0.076, 0.917, 2.692], [-1.934, -1.07, 1.854], [-1.701, 0.523, 1.132], [-1.118, -1.571, -0.466], [0.148, -2.619, 1.668], [1.281, -2.395, 0.301]]}

Bonds of each atom but hydrogen, with their lengths:
C1: C2 1.459, H11 1.089, H12 1.088, H13 1.088
C2: C1 1.459, C3 1.209
C3: C2 1.209, C4 1.419
C4: C3 1.419, C5 1.348, C9 1.520
C5: C4 1.348, C6 1.510, H14 1.080
C6: C5 1.510, C7 1.556, C10 1.537, H15 1.086
C7: C6 1.556, C8 1.553, H16 1.090, H17 1.088
C8: C7 1.553, C9 1.551, H18 1.090, H19 1.089
C9: C4 1.520, C8 1.551, C10 1.534, H20 1.087
C10: C6 1.537, C9 1.534, H21 1.090, H22 1.088

Double bond: C4=C5
Triple bond: C2#C3

**C=C(C)/C=C\S(C)(=O)=O**

{"atoms": ["C", "C", "C", "C", "C", "S", "C", "O", "O", "H", "H", "H", "H", "H", "H", "H", "H", "H", "H"],
 "positions": [[-2.705, -1.533, -0.371], [-1.582, -0.908, 0.021], [-1.203, -0.824, 1.468], [-0.761, -0.321, -1.036], [0.401, 0.351, -1.008], [1.403, 0.783, 0.375], [2.753, 1.593, -0.427], [0.725, 1.761, 1.177], [1.918, -0.405, 0.994], [-2.979, -1.596, -1.416], [-3.369, -1.993, 0.347], [-1.968, -1.302, 2.076], [-1.098, 0.212, 1.787], [-0.249, -1.313, 1.653], [-1.174, -0.455, -2.03], [0.823, 0.7, -1.942], [3.418, 1.899, 0.378], [3.257, 0.891, -1.085], [2.388, 2.463, -0.965]]}

Bonds of each atom but hydrogen, with their lengths:
C1: C2 1.344, H10 1.082, H11 1.081
C2: C1 1.344, C3 1.498, C4 1.461
C3: C2 1.498, H12 1.088, H13 1.089, H14 1.088
C4: C2 1.461, C5 1.343, H15 1.085
C5: C4 1.343, S6 1.762, H16 1.083
S6: C5 1.762, C7 1.767, O8 1.435, O9 1.435
C7: S6 1.767, H17 1.088, H18 1.086, H19 1.086
O8: S6 1.435
O9: S6 1.435

Double bonds: C1=C2, C4=C5, S6=O8, S6=O9

C4=C5 Z: C2 and S6 on the same side

**O=C(O)Cc1ccc([N+](=O)[O-])o1**

{"atoms": ["O", "C", "O", "C", "C", "C", "C", "C", "N", "O", "O", "O", "H", "H", "H", "H", "H"],
 "positions": [[1.056, -1.714, 2.155], [1.127, -2.14, 1.034], [1.662, -3.338, 0.736], [0.657, -1.462, -0.224], [0.058, -0.118, -0.021], [-0.171, 0.699, 1.043], [-0.791, 1.874, 0.523], [-0.881, 1.659, -0.81], [-1.418, 2.482, -1.848], [-1.855, 3.571, -1.495], [-1.405, 2.048, -2.989], [-0.379, 0.465, -1.174], [1.942, -3.731, 1.573], [-0.06, -2.124, -0.711], [1.508, -1.396, -0.906], [0.075, 0.478, 2.065], [-1.124, 2.751, 1.046]]}

Bonds of each atom but hydrogen, with their lengths:
O1: C2 1.201
C2: O1 1.201, O3 1.345, C4 1.504
O3: C2 1.345, H13 0.966
C4: C2 1.504, C5 1.485, H14 1.091, H15 1.093
C5: C4 1.485, C6 1.361, O12 1.364
C6: C5 1.361, C7 1.427, H16 1.074
C7: C6 1.427, C8 1.353, H17 1.074
C8: C7 1.353, N9 1.429, O12 1.345
N9: C8 1.429, O10 1.225, O11 1.221
O10: N9 1.225
O11: N9 1.221
O12: C5 1.364, C8 1.345

Double bonds: O1=C2, N9=O10
Aromatic bonds: C5:C6, C5:O12, C6:C7, C7:C8, C8:O12

**C=CCC/C(O)=C/C1CCC1**

{"atoms": ["C", "C", "C", "C", "C", "O", "C", "C", "C", "C", "C", "H", "H", "H", "H", "H", "H", "H", "H", "H", "H", "H", "H", "H", "H", "H", "H"],
 "positions": [[-0.312, 0.554, 3.439], [0.907, 0.377, 2.931], [1.509, -0.959, 2.629], [1.857, -1.119, 1.142], [0.655, -1.038, 0.261], [-0.241, -2.026, 0.57], [0.47, -0.117, -0.691], [-0.711, 0.024, -1.582], [-1.458, 1.384, -1.622], [-1.658, 1.186, -3.139], [-0.486, 0.183, -3.109], [-0.947, -0.291, 3.67], [-0.703, 1.542, 3.635], [1.514, 1.246, 2.699], [2.426, -1.088, 3.207], [0.82, -1.748, 2.926], [2.338, -2.088, 0.995], [2.565, -0.347, 0.837], [-1.016, -1.928, 0.012], [1.259, 0.614, -0.819], [-1.447, -0.77, -1.425], [-2.334, 1.501, -0.988], [-0.76, 2.196, -1.418], [-2.601, 0.685, -3.352], [-1.566, 2.056, -3.782], [-0.546, -0.71, -3.727], [0.466, 0.682, -3.295]]}

Bonds of each atom but hydrogen, with their lengths:
C1: C2 1.332, H12 1.082, H13 1.080
C2: C1 1.332, C3 1.496, H14 1.085
C3: C2 1.496, C4 1.536, H15 1.092, H16 1.089
C4: C3 1.536, C5 1.492, H17 1.092, H18 1.091
C5: C4 1.492, O6 1.369, C7 1.337
O6: C5 1.369, H19 0.960
C7: C5 1.337, C8 1.486, H20 1.083
C8: C7 1.486, C9 1.552, C11 1.552, H21 1.094
C9: C8 1.552, C10 1.543, H22 1.088, H23 1.090
C10: C9 1.543, C11 1.543, H24 1.089, H25 1.086
C11: C8 1.552, C10 1.543, H26 1.088, H27 1.091

Double bonds: C1=C2, C5=C7

C5=C7 Z: O6 and C8 on the same side

**CC/C=C\C(=O)OCP(C)C**

{"atoms": ["C", "C", "C", "C", "C", "O", "O", "C", "P", "C", "C", "H", "H", "H", "H", "H", "H", "H", "H", "H", "H", "H", "H", "H", "H", "H"],
 "positions": [[-1.118, -0.914, 3.709], [-0.064, -1.438, 2.732], [0.926, -0.369, 2.389], [0.866, 0.509, 1.38], [-0.228, 0.562, 0.39], [-1.272, -0.042, 0.439], [0.101, 1.413, -0.605], [-0.864, 1.558, -1.663], [-0.471, 0.604, -3.193], [1.261, 1.153, -3.453], [-0.156, -1.054, -2.476], [-1.702, -0.128, 3.238], [-0.656, -0.507, 4.608], [-1.794, -1.714, 4.009], [-0.56, -1.794, 1.833], [0.471, -2.273, 3.185], [1.781, -0.281, 3.051], [1.653, 1.237, 1.244], [-1.847, 1.264, -1.3], [-0.873, 2.618, -1.914], [1.864, 1.035, -2.554], [1.273, 2.199, -3.76], [1.696, 0.563, -4.259], [0.186, -1.713, -3.273], [-1.077, -1.459, -2.062], [0.604, -1.027, -1.694]]}

Bonds of each atom but hydrogen, with their lengths:
C1: C2 1.530, H12 1.087, H13 1.090, H14 1.089
C2: C1 1.530, C3 1.497, H15 1.087, H16 1.090
C3: C2 1.497, C4 1.339, H17 1.085
C4: C3 1.339, C5 1.476, H18 1.081
C5: C4 1.476, O6 1.207, O7 1.350
O6: C5 1.207
O7: C5 1.350, C8 1.439
C8: O7 1.439, P9 1.845, H19 1.088, H20 1.089
P9: C8 1.845, C10 1.835, C11 1.834
C10: P9 1.835, H21 1.089, H22 1.090, H23 1.089
C11: P9 1.834, H24 1.089, H25 1.088, H26 1.091

Double bonds: C3=C4, C5=O6

C3=C4 Z: C2 and C5 on the same side